# Proton affinities, computed (isolated molecules, 298.15 K, ±0.019 eV)

## C#CCCC(N)O

| ion formed | atom | proton affinity (eV) |
| --- | --- | --- |
| C#CCCC([NH3+])O | N | 9.540 |

## CSC(O)C(=O)OCF

| ion formed | atom | proton affinity (eV) |
| --- | --- | --- |
| C[SH+]C(O)C(=O)OCF | S | 8.432 |
| CSC(O)C(=[OH+])OCF | O | 8.395 |
| CSC([OH2+])C(=O)OCF | O | 8.113 |
| CSC(O)C(=O)[OH+]CF | O | 7.611 |

## CN(C)C=C=CS

| ion formed | atom | proton affinity (eV) |
| --- | --- | --- |
| C[NH+](C)C=C=CS | N | 9.559 |

## C=C(C)C(O)C=CC=O

| ion formed | atom | proton affinity (eV) |
| --- | --- | --- |
| C=C(C)C(O)C=CC=[OH+] | O | 8.966 |

## C#CCCC=N

| ion formed | atom | proton affinity (eV) |
| --- | --- | --- |
| C#CCCC=[NH2+] | N | 9.591 |

## CBCCO

| ion formed | atom | proton affinity (eV) |
| --- | --- | --- |
| CBCC[OH2+] | O | 8.309 |